# Bonds broken and formed, calculated (isolated molecules, 298.15 K, bond dissociation enthalpies in kJ/mol, from a machine-learned potential, ±2 kJ/mol)

Cc1ccc(C=O)o1 + OO → O=Cc1ccc(CO)o1 + O: ΔH -243 kJ/mol
  broken: C-H in Cc1ccc(C=O)o1 360, O-O in OO 210
  formed: C-O in O=Cc1ccc(CO)o1 317, H-O in O 496

Sc1nc(Cl)co1 + Cl → Clc1coc(Cl)n1 + S: ΔH 29 kJ/mol
  broken: C-S in Sc1nc(Cl)co1 395, Cl-H in Cl 431
  formed: C-Cl in Clc1coc(Cl)n1 417, S-H in S 380